Reaction enthalpies from bond strengths, calculated (gas phase, 298.15 K, bond dissociation enthalpies in kJ/mol, machine-learned potential, ±1.8 kJ/mol)

CC=[O+][O-] + hydrogen chloride, Cl → [O-][O+]=CCCl + hydrogen, [H][H]: ΔH 85.4 kJ/mol
  broken: C-H in CC=[O+][O-] 287.3, Cl-H in hydrogen chloride, Cl 431.1
  formed: C-Cl in [O-][O+]=CCCl 197.6, H-H in hydrogen, [H][H] 435.4

COC1COC1=O + hydrogen peroxide, OO → methyl hydroperoxide, COO + O=C1OCC1O: ΔH -10.6 kJ/mol
  broken: O-C in COC1COC1=O 350.2, O-O in hydrogen peroxide, OO 209.5
  formed: O-O in methyl hydroperoxide, COO 184.3, C-O in O=C1OCC1O 386.0